Computed electron affinities of radicals (gas phase, 298.15 K, ±3 kJ/mol):

radical: anion, electron affinity (kJ/mol)
[CH2]C(=O)NCCc1cccc(C)c1: [CH2-]C(=O)NCCc1cccc(C)c1, 164.6
[CH2]C(=O)NCCc1cccc(N(C)C)c1: [CH2-]C(=O)NCCc1cccc(N(C)C)c1, 168.4
[CH2]C(=O)NCCc1cccc(Cl)c1: [CH2-]C(=O)NCCc1cccc(Cl)c1, 171.7
[CH2]C(=O)NCCc1cccc(S)c1: [CH2-]C(=O)NCCc1cccc(S)c1, 172.5
[CH2]C(=O)NCCc1cccc(C(F)(F)F)c1: [CH2-]C(=O)NCCc1cccc(C(F)(F)F)c1, 183.3
[CH2]C(=O)Nc1cccc(CCC(C)(C)C)c1: [CH2-]C(=O)Nc1cccc(CCC(C)(C)C)c1, 185.6
[CH2]C(=O)NCCc1cccc(C=O)c1: [CH2-]C(=O)NCCc1cccc(C=O)c1, 185.8
[CH2]C(=O)Nc1cccc(CCC2CC2)c1: [CH2-]C(=O)Nc1cccc(CCC2CC2)c1, 187.0
[CH2]C(=O)Nc1cccc(CCC(C)C)c1: [CH2-]C(=O)Nc1cccc(CCC(C)C)c1, 189.8
[CH2]C(=O)NCCc1cccc(C(C)=O)c1: [CH2-]C(=O)NCCc1cccc(C(C)=O)c1, 190.7
CC(=O)Nc1cccc(C[CH]C(=O)O)c1: CC(=O)Nc1cccc(C[CH-]C(=O)O)c1, 195.7
[CH2]C(=O)NCCc1cccc(S(C)(=O)=O)c1: [CH2-]C(=O)NCCc1cccc(S(C)(=O)=O)c1, 209.0
[CH2]C(=O)c1cccc(CCNC(C)=O)c1: [CH2-]C(=O)c1cccc(CCNC(C)=O)c1, 214.3
[CH2]C(=O)Nc1cccc(CCC(=O)O)c1: [CH2-]C(=O)Nc1cccc(CCC(=O)O)c1, 224.8
[CH2]S(=O)(=O)c1cccc(CCNC(C)=O)c1: [CH2-]S(=O)(=O)c1cccc(CCNC(C)=O)c1, 247.8
CC(=O)NCCc1cccc([S])c1: CC(=O)NCCc1cccc([S-])c1, 255.2
CC(=O)[N]c1cccc(CCC(C)(C)C)c1: CC(=O)[N-]c1cccc(CCC(C)(C)C)c1, 256.0
CC(=O)[N]c1cccc(CCC2CC2)c1: CC(=O)[N-]c1cccc(CCC2CC2)c1, 257.6
CC(=O)[N]c1cccc(CCC(C)C)c1: CC(=O)[N-]c1cccc(CCC(C)C)c1, 260.4
CC(=O)[N]CCc1cccc(C)c1: CC(=O)[N-]CCc1cccc(C)c1, 269.1
CC(=O)[N]CCc1cccc(N(C)C)c1: CC(=O)[N-]CCc1cccc(N(C)C)c1, 271.9
CC(=O)[N]CCc1cccc(S)c1: CC(=O)[N-]CCc1cccc(S)c1, 282.6
CC(=O)[N]CCc1cccc(Cl)c1: CC(=O)[N-]CCc1cccc(Cl)c1, 284.7
CC(=O)[N]c1cccc(CCC(=O)O)c1: CC(=O)[N-]c1cccc(CCC(=O)O)c1, 291.1
CC(=O)[N]CCc1cccc(C(F)(F)F)c1: CC(=O)[N-]CCc1cccc(C(F)(F)F)c1, 292.2
CC(=O)[N]CCc1cccc(C=O)c1: CC(=O)[N-]CCc1cccc(C=O)c1, 296.2
CC(=O)[N]CCc1cccc(C(C)=O)c1: CC(=O)[N-]CCc1cccc(C(C)=O)c1, 301.6
CC(=O)[N]CCc1cccc(S(C)(=O)=O)c1: CC(=O)[N-]CCc1cccc(S(C)(=O)=O)c1, 316.2
CC(=O)Nc1cccc(CCC([O])=O)c1: CC(=O)Nc1cccc(CCC(=O)[O-])c1, 359.7